Computed bonds broken and formed (isolated molecules, 298.15 K, bond dissociation enthalpies in kJ/mol, ±2 kJ/mol):

C#CCOC(=O)CC#C + C (methane) -> C#CCC(C)=O ((2-oxopropyl)acetylene) + C#CCO (hydroxymethylacetylene); broken C-O in C#CCOC(=O)CC#C 417, C-H in C (methane) 438; formed C-C in C#CCC(C)=O ((2-oxopropyl)acetylene) 359, O-H in C#CCO (hydroxymethylacetylene) 445; ΔH 855 - 804 = 51 kJ/mol

O=C(O)c1cccc2cc(C3CC3)[nH]c12 + CCl (chloromethane) -> Cc1cccc2cc(C3CC3)[nH]c12 + O=C(O)Cl; broken C-C in O=C(O)c1cccc2cc(C3CC3)[nH]c12 471, C-Cl in CCl (chloromethane) 350; formed C-C in Cc1cccc2cc(C3CC3)[nH]c12 438, C-Cl in O=C(O)Cl 352; ΔH 821 - 790 = 31 kJ/mol

CCc1cnc(CC)cn1 + CCl (chloromethane) -> C (methane) + CCc1cnc(C(C)Cl)cn1; broken H-C in CCc1cnc(CC)cn1 364, C-Cl in CCl (chloromethane) 350; formed H-C in C (methane) 438, C-Cl in CCc1cnc(C(C)Cl)cn1 297; ΔH 714 - 735 = -21 kJ/mol

COc1cccc(C)c1 + N (ammonia) -> Cc1cccc(OCN)c1 + [H][H] (hydrogen); broken C-H in COc1cccc(C)c1 408, N-H in N (ammonia) 449; formed C-N in Cc1cccc(OCN)c1 373, H-H in [H][H] (hydrogen) 435; ΔH 857 - 808 = 49 kJ/mol

CC(=O)CCC(C)(N)O + ClCl (chlorine) -> CC(=O)CCCl + CC(N)(O)Cl; broken C-C in CC(=O)CCC(C)(N)O 367, Cl-Cl in ClCl (chlorine) 242; formed C-Cl in CC(=O)CCCl 353, C-Cl in CC(N)(O)Cl 352; ΔH 609 - 705 = -96 kJ/mol